Computed reaction enthalpies from bond strengths (gas phase, 298.15 K, bond dissociation enthalpies in kJ/mol, ±2 kJ/mol)

N#Cc1cc(C(=O)O)no1 + chloromethane (CCl) → acetonitrile (CC#N) + O=C(O)c1cc(Cl)on1; broken C-C in N#Cc1cc(C(=O)O)no1 560.0, C-Cl in chloromethane (CCl) 349.7; formed C-C in acetonitrile (CC#N) 511.7, C-Cl in O=C(O)c1cc(Cl)on1 417.3; ΔH 909.7 - 929.0 = -19.3 kJ/mol

N#Cc1cc(C(N)=O)on1 + water (O) → NC(=O)c1cc(O)no1 + hydrogen cyanide (C#N); broken C-C in N#Cc1cc(C(N)=O)on1 553.4, O-H in water (O) 496.4; formed C-O in NC(=O)c1cc(O)no1 492.3, C-H in hydrogen cyanide (C#N) 528.3; ΔH 1049.8 - 1020.6 = 29.2 kJ/mol